Calculated positions (Å) and forces (kcal/mol/Å, ±0.2), one bond to hydrogen stretched or pressed. Atoms in the order of the SMILES, hydrogens last

molecule	bond	relaxed length (Å)	length (Å)	force on H, away from its neighbour (kcal/mol/Å)	energy above the relaxed shape (kcal/mol)
CC#C/C=N/OC(C)=O	C4–H13	1.085	1.303	-93.2	12.4

**CC#C/C=N/OC(C)=O**

16
positions, forces
C -1.393 -3.302 -1.900 -0.2 -0.6 0.3
C -1.090 -2.283 -0.904 0.0 0.0 0.3
C -0.827 -1.431 -0.089 -0.8 0.9 4.6
C -0.554 -0.471 0.921 -28.6 -11.7 73.9
N 0.146 0.564 0.634 -5.0 -4.5 8.1
O 0.274 1.350 1.792 1.0 1.4 -0.7
C 1.008 2.499 1.602 0.1 0.4 -0.3
C 1.562 2.755 0.235 0.1 -0.3 0.1
O 1.145 3.209 2.553 0.1 0.3 0.5
H -2.465 -3.482 -1.946 0.2 0.1 0.0
H -0.899 -4.238 -1.647 -0.2 0.4 -0.2
H -1.053 -2.987 -2.884 0.1 0.1 -0.2
H -1.014 -0.650 2.127 33.2 13.3 -86.1
H 2.107 3.691 0.273 0.1 0.2 -0.1
H 2.216 1.941 -0.068 0.2 -0.1 0.0
H 0.760 2.806 -0.497 -0.2 0.1 -0.1